Calculated bond dissociation enthalpies (isolated molecules, 298.15 K, ±0.4 kcal/mol)

C#CCPCCl

bond,radicals formed,bond dissociation enthalpy (kcal/mol)
C-C,[C]#C + [CH2]PCCl,121.9
C-P,C#C[CH2] + [PH]CCl,63.1
C-P,C#CC[PH] + [CH2]Cl,71.1
C-Cl,C#CCP[CH2] + [Cl],79.7
C-H,[C]#CCPCCl + [H],132.9
C-H,C#C[CH]PCCl + [H],87.6
P-H,C#CC[P]CCl + [H],81.2
C-H,C#CCP[CH]Cl + [H],95.2

C#CCPCOC(F)(F)F

bond,radicals formed,bond dissociation enthalpy (kcal/mol)
C-C,[C]#C + [CH2]PCOC(F)(F)F,121.9
C-P,C#C[CH2] + FC(F)(F)OC[PH],63.1
C-P,C#CC[PH] + [CH2]OC(F)(F)F,72.0
C-O,C#CCP[CH2] + [O]C(F)(F)F,92.6
C-O,C#CCPC[O] + F[C](F)F,97.7
C-F,C#CCPCO[C](F)F + [F],128.2
C-H,[C]#CCPCOC(F)(F)F + [H],133.2
C-H,C#C[CH]PCOC(F)(F)F + [H],87.6
P-H,C#CC[P]COC(F)(F)F + [H],82.3
C-H,C#CCP[CH]OC(F)(F)F + [H],96.8

C#CCPCSC

bond,radicals formed,bond dissociation enthalpy (kcal/mol)
C-C,[C]#C + [CH2]PCSC,121.8
C-P,C#C[CH2] + CSC[PH],62.9
C-P,C#CC[PH] + [CH2]SC,66.6
C-S,C#CCP[CH2] + C[S],70.0
C-S,C#CCPC[S] + [CH3],72.4
C-H,[C]#CCPCSC + [H],132.5
C-H,C#C[CH]PCSC + [H],87.8
P-H,C#CC[P]CSC + [H],81.0
C-H,C#CCP[CH]SC + [H],89.9
C-H,C#CCPCS[CH2] + [H],94.0

C#CPCC1CC1

bond,radicals formed,bond dissociation enthalpy (kcal/mol)
C-P,[C]#C + [PH]CC1CC1,110.3
C-P,C#C[PH] + [CH2]C1CC1,65.7
C-C,C#CP[CH2] + [CH]1CC1,95.8
C-H,[C]#CPCC1CC1 + [H],126.3
P-H,C#C[P]CC1CC1 + [H],77.1
C-H,C#CP[CH]C1CC1 + [H],95.5
C-H,C#CPC[C]1CC1 + [H],106.1
C-H,C#CPCC1[CH]C1 + [H],108.5

C=C(C)CP

bond,radicals formed,bond dissociation enthalpy (kcal/mol)
C-C,C=[C]CP + [CH3],99.4
C-C,C=[C]C + [CH2]P,94.5
C-P,[CH2]C(=C)C + [PH2],57.9
C-H,[CH]=C(C)CP + [H],112.2
C-H,[CH2]C(=C)CP + [H],88.5
C-H,C=C(C)[CH]P + [H],85.4
P-H,C=C(C)C[PH] + [H],81.5

C=C(C)CPO

bond,radicals formed,bond dissociation enthalpy (kcal/mol)
C-C,C=[C]CPO + [CH3],99.5
C-C,C=[C]C + [CH2]PO,96.9
C-P,[CH2]C(=C)C + O[PH],60.6
O-P,C=C(C)C[PH] + [OH],97.0
C-H,[CH]=C(C)CPO + [H],112.0
C-H,[CH2]C(=C)CPO + [H],89.2
C-H,C=C(C)[CH]PO + [H],89.0
P-H,C=C(C)C[P]O + [H],77.4
O-H,C=C(C)CP[O] + [H],81.1

C=C(C)CPc1ccc(N)cc1

bond,radicals formed,bond dissociation enthalpy (kcal/mol)
C-C,C=[C]CPc1ccc(N)cc1 + [CH3],99.4
C-C,C=[C]C + [CH2]Pc1ccc(N)cc1,94.8
C-P,[CH2]C(=C)C + Nc1ccc([PH])cc1,54.7
C-P,C=C(C)C[PH] + Nc1cc[c]cc1,87.2
C-N,C=C(C)CPc1cc[c]cc1 + [NH2],104.6
C-H,[CH]=C(C)CPc1ccc(N)cc1 + [H],112.1
C-H,[CH2]C(=C)CPc1ccc(N)cc1 + [H],88.8
C-H,C=C(C)[CH]Pc1ccc(N)cc1 + [H],88.0
P-H,C=C(C)C[P]c1ccc(N)cc1 + [H],77.3
C-H,C=C(C)CPc1[c]cc(N)cc1 + [H],111.8
C-H,C=C(C)CPc1c[c]c(N)cc1 + [H],112.9
N-H,C=C(C)CPc1ccc([NH])cc1 + [H],90.8

C=C(C)PCc1ccc(C#N)cc1

bond,radicals formed,bond dissociation enthalpy (kcal/mol)
C-C,C=[C]PCc1ccc(C#N)cc1 + [CH3],94.0
C-P,C=[C]C + N#Cc1ccc(C[PH])cc1,81.3
C-P,C=C(C)[PH] + [CH2]c1ccc(C#N)cc1,56.6
C-C,[CH2]PC(=C)C + N#Cc1cc[c]cc1,101.2
C-C,C=C(C)PCc1cc[c]cc1 + [C]#N,134.5
C-H,[CH]=C(C)PCc1ccc(C#N)cc1 + [H],109.8
C-H,[CH2]C(=C)PCc1ccc(C#N)cc1 + [H],88.6
P-H,C=C(C)[P]Cc1ccc(C#N)cc1 + [H],78.9
C-H,C=C(C)P[CH]c1ccc(C#N)cc1 + [H],86.7
C-H,C=C(C)PCc1[c]cc(C#N)cc1 + [H],113.3
C-H,C=C(C)PCc1c[c]c(C#N)cc1 + [H],114.3